Computed reaction energies (gas phase, 298.15 K, machine-learned potential, ±3 kJ/mol)

reaction: type, ΔH (kJ/mol), ΔG (kJ/mol)
CCC1CC(C(=O)O)CCC1S(C)(=O)=O + CO → CCC1CC(C(=O)OC)CCC1S(C)(=O)=O + O: esterification with methanol, -20.7, -16.9
CCC1CC(C(=O)O)CCC1S(C)(=O)=O + CN → CCC1CC(C(=O)NC)CCC1S(C)(=O)=O + O: condensation of the acid with methylamine, -26.9, -26.0
CCC1CC(C(=O)O)CCC1S(C)(=O)=O + ClCl → CCC1CC(C(=O)O)CCC1(Cl)S(C)(=O)=O + Cl: chlorination of a saturated carbon, -117.9, -116.0
CCC1CC(C(=O)O)CCC1S(C)(=O)=O + ClCl → CCC1C(Cl)C(C(=O)O)CCC1S(C)(=O)=O + Cl: chlorination of a saturated carbon, -125.8, -122.5
CCC1CC(C(=O)O)CCC1S(C)(=O)=O + C → CCC1CC(C)CCC1S(C)(=O)=O + O=CO: exchange of groups with methane, 37.1, 26.6
CCC1CC(C(=O)O)CCC1S(C)(=O)=O + C → CC + CC1CC(C(=O)O)CCC1S(C)(=O)=O: exchange of groups with methane, 8.0, 1.6
CCC1CC(C(=O)O)CCC1S(C)(=O)=O → CCC1CCCCC1S(C)(=O)=O + O=C=O: loss of carbon dioxide, -23.6, -69.8
NCCc1nnc([N+](=O)[O-])[nH]1 + C → CCN + Cc1nnc([N+](=O)[O-])[nH]1: exchange of groups with methane, 30.3, 18.0
NCCc1nnc([N+](=O)[O-])[nH]1 + ClCl → NC(Cl)Cc1nnc([N+](=O)[O-])[nH]1 + Cl: chlorination of a saturated carbon, -137.2, -134.8
NCCc1nnc([N+](=O)[O-])[nH]1 + C → CCc1nnc([N+](=O)[O-])[nH]1 + CN: exchange of groups with methane, 39.2, 27.8
NCCc1nnc([N+](=O)[O-])[nH]1 + ClCl → NCC(Cl)c1nnc([N+](=O)[O-])[nH]1 + Cl: chlorination of a saturated carbon, -115.2, -112.0
NCCc1nnc([N+](=O)[O-])[nH]1 + 3 [H][H] → NCCc1nnc(N)[nH]1 + 2 O: reduction of the nitro group with hydrogen, -490.2, -477.2
C#CCCOCP(C)C + C → C#C + CCCOCP(C)C: exchange of groups with methane, 28.0, 28.6
C#CCCOCP(C)C + ClCl → C#CCC(Cl)OCP(C)C + Cl: chlorination of a saturated carbon, -142.4, -137.5
C#CCCOCP(C)C + ClCl → C#CCCOCP(C)CCl + Cl: chlorination of a saturated carbon, -109.7, -106.5
C#CCCOCP(C)C + C → C#CCC + COCP(C)C: exchange of groups with methane, 23.3, 14.9
C#CCCOCP(C)C + [H][H] → C=CCCOCP(C)C: hydrogenation of the C#C bond to C=C, -166.9, -129.8
OCc1cnc(C(F)(F)F)cn1 + O[N+](=O)[O-] → O=[N+]([O-])c1nc(CO)cnc1C(F)(F)F + O: nitration of the aromatic ring with nitric acid, -80.4, -75.9
OCc1cnc(C(F)(F)F)cn1 → O=Cc1cnc(C(F)(F)F)cn1 + [H][H]: loss of hydrogen from the alcohol, 82.6, 46.6
OCc1cnc(C(F)(F)F)cn1 + O[N+](=O)[O-] → O=[N+]([O-])c1nc(C(F)(F)F)cnc1CO + O: nitration of the aromatic ring with nitric acid, -96.1, -88.6
OCc1cnc(C(F)(F)F)cn1 + ClCl → OC(Cl)c1cnc(C(F)(F)F)cn1 + Cl: chlorination of a saturated carbon, -134.6, -130.6
OCc1cnc(C(F)(F)F)cn1 + ClCl → OCc1ncc(C(F)(F)F)nc1Cl + Cl: chlorination of the aromatic ring, -125.0, -121.4
OCc1cnc(C(F)(F)F)cn1 + C → CO + Cc1cnc(C(F)(F)F)cn1: exchange of groups with methane, 20.4, 9.5
OCc1cnc(C(F)(F)F)cn1 + ClCl → OCc1cnc(C(F)(F)F)c(Cl)n1 + Cl: chlorination of the aromatic ring, -108.7, -106.2
CSN1CCOC(c2ccccc2)C1 + O[N+](=O)[O-] → CSN1CCOC(c2ccccc2[N+](=O)[O-])C1 + O: nitration of the aromatic ring with nitric acid, -118.3, -109.7
CSN1CCOC(c2ccccc2)C1 + ClCl → CSN1CCOC(c2ccccc2)C1Cl + Cl: chlorination of a saturated carbon, -140.3, -135.9
CSN1CCOC(c2ccccc2)C1 + ClCl → CSN1CCOC(c2cccc(Cl)c2)C1 + Cl: chlorination of the aromatic ring, -128.8, -124.7
CSN1CCOC(c2ccccc2)C1 + O[N+](=O)[O-] → CSN1CCOC(c2cccc([N+](=O)[O-])c2)C1 + O: nitration of the aromatic ring with nitric acid, -133.4, -125.2
CSN1CCOC(c2ccccc2)C1 + ClCl → CSN1CC(c2ccccc2)OCC1Cl + Cl: chlorination of a saturated carbon, -144.9, -140.9
CSN1CCOC(c2ccccc2)C1 + ClCl → CSN1CCOC(c2ccc(Cl)cc2)C1 + Cl: chlorination of the aromatic ring, -128.3, -124.4
CC(C)OC(=O)Cc1ccc(Cl)cc1 + O[N+](=O)[O-] → CC(C)OC(=O)Cc1ccc(Cl)c([N+](=O)[O-])c1 + O: nitration of the aromatic ring with nitric acid, -96.5, -89.7
CC(C)OC(=O)Cc1ccc(Cl)cc1 + O → CC(C)O + O=C(O)Cc1ccc(Cl)cc1: hydrolysis of the C(=O)-O bond, 22.3, 13.1
CC(C)OC(=O)Cc1ccc(Cl)cc1 + C → CC + CCOC(=O)Cc1ccc(Cl)cc1: exchange of groups with methane, 28.3, 23.2
CC(C)OC(=O)Cc1ccc(Cl)cc1 + O[N+](=O)[O-] → CC(C)OC(=O)Cc1ccc(Cl)cc1[N+](=O)[O-] + O: nitration of the aromatic ring with nitric acid, -117.7, -108.9
CC(C)OC(=O)Cc1ccc(Cl)cc1 + ClCl → CC(C)OC(=O)Cc1ccc(Cl)c(Cl)c1 + Cl: chlorination of the aromatic ring, -114.1, -110.7
CC(C)OC(=O)Cc1ccc(Cl)cc1 + ClCl → CC(C)OC(=O)C(Cl)c1ccc(Cl)cc1 + Cl: chlorination of a saturated carbon, -105.6, -103.1
CC(C)OC(=O)Cc1ccc(Cl)cc1 + ClCl → CC(C)OC(=O)Cc1ccc(Cl)cc1Cl + Cl: chlorination of the aromatic ring, -122.1, -118.4
CC(C)OC(=O)Cc1ccc(Cl)cc1 + ClCl → CC(C)(Cl)OC(=O)Cc1ccc(Cl)cc1 + Cl: chlorination of a saturated carbon, -119.7, -114.3
CCOC1(OC)CSCOC1CC + ClCl → CCOC1(OCCl)CSCOC1CC + Cl: chlorination of a saturated carbon, -114.6, -112.4
CCOC1(OC)CSCOC1CC + ClCl → CCC1OCSCC1(OC)OCCCl + Cl: chlorination of a saturated carbon, -115.3, -113.2
CCOC1(OC)CSCOC1CC + C → CC + CCC1OCSCC1(OC)OC: exchange of groups with methane, 28.5, 23.9
CCOC1(OC)CSCOC1CC + OO → CCOC1(OC)CS(=O)COC1CC + O: oxidation of the sulfur atom with hydrogen peroxide, -204.1, -200.7
CCOC1(OC)CSCOC1CC + C → CC + CCOC1(OC)CSCOC1C: exchange of groups with methane, 13.2, 8.6